## Calculated tautomeric equilibria (gas phase, 298.15 K, machine-learned potential, ±0.4 kcal/mol)

{"tautomer_a": "N=C(O)c1cscn1", "tautomer_b": "NC(=O)c1cscn1", "delta_h_a_to_b_kcal_per_mol": -12.8, "delta_g_a_to_b_kcal_per_mol": -13.2}